Electron affinities of radicals, computed (gas phase, 298.15 K, machine-learned potential, ±0.02 eV):

radical	anion	electron affinity (eV)
[O]CCSCCc1ccccc1	[O-]CCSCCc1ccccc1	2.433